## Calculated geometry (isolated molecules, Å, at the energy minimum)

24
C7H9F4N3O
H -0.42 -1.97 1.55
N -0.85 0.15 -1.35
H 0.79 0.03 2.12
C -1.47 -0.16 1.03
F 3.25 0.35 -2.14
O 0.23 -0.42 2.77
F -2.48 -0.52 3.62
H -2.34 -0.66 0.60
H -1.29 -2.08 3.91
H -1.80 0.74 1.54
H 3.19 1.35 -0.41
H 1.25 1.14 -3.70
C -1.78 -1.55 3.10
C 0.36 0.60 -3.41
F -2.68 -2.39 2.51
F 2.62 2.42 -1.99
H 0.39 -0.42 -3.81
C 1.23 0.79 -1.05
C -0.52 0.19 -0.06
H -0.53 1.11 -3.78
C -0.80 -1.07 2.06
C 2.62 1.24 -1.33
N 0.76 0.58 0.17
N 0.29 0.55 -1.96

Structure: Cn1nc(C[C@@H](O)C(F)F)nc1C(F)F